Proton affinity by substituent (calculated, isolated molecules, 298.15 K, ±0.5 kcal/mol)

substituent	molecule	product	proton affinity (kcal/mol)
chloro	CC(=O)CCNC(=O)CCl	CC(=O)CCNC(=[OH+])CCl	218.9
H	CC(=O)CCNC(C)=O	CC(=O)CCNC(C)=[OH+]	219.1
methylthio	CSCC(=O)NCCC(C)=O	CSCC(=[OH+])NCCC(C)=O	221.1
cyclobutyl	CC(=O)CCNC(=O)CC1CCC1	CC(=O)CCNC(=[OH+])CC1CCC1	224.7
2-furyl	CC(=O)CCNC(=O)Cc1ccco1	CC(=O)CCNC(=[OH+])Cc1ccco1	225.0
2-hydroxyethyl	CC(=O)CCNC(=O)CCCO	CC(=O)CCNC(=[OH+])CCCO	232.0